Calculated geometry (isolated molecules, Å, at the energy minimum):

20
C7H10FNO
N 2.03 1.78 -1.41
H -0.18 1.52 1.82
H 0.61 -0.00 2.24
C -0.68 -1.59 0.41
H 1.62 -1.50 -1.30
C -0.29 0.44 1.81
C -0.53 -0.08 0.39
H -0.86 -1.99 -0.59
O 0.91 1.60 -0.59
H -1.97 0.23 -1.21
C -1.79 0.57 -0.19
C 1.54 -0.43 -1.18
H -2.65 0.30 0.42
H -1.14 0.18 2.44
H 0.20 -2.07 0.82
H -1.70 1.66 -0.20
C 0.64 0.29 -0.47
C 2.37 0.57 -1.73
H -1.54 -1.86 1.03
F 3.41 0.37 -2.52

Structure: CC(C)(C)c1cc(F)no1

31
C13H15NO2
O 1.37 -2.27 0.28
C 0.10 2.09 -1.70
C 0.50 -2.47 1.35
H -1.84 2.87 -2.22
C 0.69 0.75 -1.35
C 0.95 -2.20 2.63
N 1.66 0.23 -2.06
C -0.77 -2.97 1.11
H -0.19 2.65 0.38
H 1.85 2.81 -2.77
C 1.17 -1.14 -0.40
H 0.34 3.64 -3.17
C 0.30 3.03 -0.51
H 1.36 3.17 -0.30
C -1.39 1.91 -1.97
H -1.08 -3.17 0.10
C -1.18 -2.94 3.49
C 0.78 2.67 -2.94
C -1.61 -3.20 2.19
H -1.91 1.51 -1.10
O 1.97 -1.00 -1.45
H -0.42 0.06 0.50
H 0.66 2.02 -3.80
H -1.84 -3.12 4.33
H 0.44 -2.23 4.71
H 1.95 -1.81 2.77
C 0.10 -2.44 3.71
H -1.55 1.23 -2.81
H -0.13 4.01 -0.74
C 0.33 -0.09 -0.26
H -2.61 -3.59 2.03

Structure: CC(C)(C)c1cc(Oc2ccccc2)on1

22
C7H10N2O3
H -0.86 1.52 1.49
C 0.96 -1.42 1.62
H 1.03 -2.33 1.02
C 0.43 0.82 -2.35
C -1.43 -1.11 0.97
H -0.43 0.55 2.89
O 1.14 1.34 -4.45
H 0.65 -1.69 2.63
H -2.18 -0.43 0.56
O -0.70 2.24 -3.69
H 0.84 1.31 1.92
H 1.95 -0.97 1.67
N 1.43 -0.53 -0.94
H -1.26 1.38 -1.10
C -0.13 0.82 1.88
H -1.41 -2.01 0.35
C -0.05 -0.45 1.02
H -1.75 -1.39 1.97
O 1.50 0.03 -2.22
C -0.35 0.83 -1.25
C 0.34 -0.05 -0.37
N 0.28 1.52 -3.60

Structure: CC(C)(C)c1cc([N+](=O)[O-])on1

27
C12H12ClNO
C 3.04 -0.56 -3.09
C -1.88 0.24 2.43
Cl 3.03 -0.06 -5.75
H -1.43 -1.54 3.57
O 0.35 -0.47 1.80
H -2.62 -1.80 2.30
C -0.82 0.05 1.39
C 1.15 -0.11 -1.65
H 3.01 -0.95 -0.99
H -1.56 0.69 -0.55
H -0.57 0.73 -2.63
C 2.45 -0.57 -1.84
C 0.53 -0.13 -0.32
H -0.54 0.83 4.03
C 2.31 -0.08 -4.18
C 1.01 0.39 -4.02
H -2.21 1.39 4.23
H -3.08 -0.95 3.78
H -1.13 2.18 3.07
C -0.78 0.29 0.06
H 4.04 -0.92 -3.24
N 1.21 -0.58 0.71
C -2.28 -1.10 3.06
H -2.74 0.66 1.92
C 0.44 0.37 -2.75
C -1.41 1.22 3.51
H 0.46 0.76 -4.87

Structure: CC(C)c1cc(-c2ccc(Cl)cc2)no1

27
C12H12ClNO
H 1.70 -0.64 4.37
C -0.60 -0.13 -0.22
Cl 4.41 0.17 4.61
C 0.69 0.24 -0.06
H -1.97 0.29 -3.36
C 1.18 -0.25 2.32
H -3.03 1.83 -1.71
H 0.17 -0.62 2.43
N 0.17 0.65 -2.19
H -1.72 -2.13 -2.82
C -2.52 -1.54 -2.37
C -2.15 -0.06 -2.34
C 2.92 0.69 0.95
C 2.03 -0.27 3.41
H -3.43 -1.69 -2.95
C -0.88 0.15 -1.58
C -3.28 0.77 -1.73
C 3.78 0.68 2.03
H -4.20 0.64 -2.30
H 4.80 1.03 1.94
H -3.48 0.46 -0.70
O 1.18 0.71 -1.22
H -1.27 -0.55 0.52
C 3.33 0.20 3.26
C 1.61 0.23 1.08
H 3.26 1.06 -0.01
H -2.70 -1.92 -1.36

Structure: CC(C)c1cc(-c2ccc(Cl)cc2)on1

29
C10H17NO
N 0.75 0.03 1.95
H 3.22 -0.41 -1.07
C -2.02 2.48 -0.04
H 1.69 -3.15 1.05
H -2.94 1.09 -2.19
H 0.50 -0.54 -1.29
C 2.40 -2.62 0.41
H -1.96 2.71 1.03
C 0.37 -0.24 -0.26
H -2.95 2.88 -0.43
C 1.24 -0.47 0.84
C 3.56 -0.43 -0.04
C -2.02 0.69 -1.78
H 2.04 -2.67 -0.62
H -1.18 1.15 -2.30
H -1.19 2.99 -0.54
H 4.53 -0.93 -0.01
C -0.68 0.43 0.28
H -3.12 -0.78 0.26
H 3.70 0.60 0.30
H -3.12 0.48 1.49
O -0.48 0.60 1.59
H 3.36 -3.14 0.46
C -3.14 0.30 0.42
C 2.56 -1.17 0.85
H -4.08 0.68 0.02
H 2.92 -1.14 1.88
C -1.96 0.97 -0.28
H -2.00 -0.38 -1.98

Structure: CC(C)c1cc(C(C)(C)C)on1